Calculated conformers (isolated molecules, atoms numbered as in the SMILES, hydrogens last, machine-learned potential, ±0.4 kJ/mol)

O=C(Nc1cccc2ccccc12)c1ccccc1:

| conformer | shape | ΔE (kJ/mol) |
| --- | --- | --- |
| 1 | O1-C2-N3-C4 1°; C2-N3-C4-C5 16°; O1-C2-C14-C15 -152° | 0.00 |
| 2 | O1-C2-N3-C4 7°; C2-N3-C4-C5 116°; O1-C2-C14-C15 -23° | 5.31 |
| 3 | O1-C2-N3-C4 155°; C2-N3-C4-C5 -40°; O1-C2-C14-C15 142° | 7.20 |

O=C(Nc1cccc2ccccc12)c1ncon1:

| conformer | shape | ΔE (kJ/mol) |
| --- | --- | --- |
| 1 | O1-C2-N3-C4 0°; C2-N3-C4-C5 0°; O1-C2-C14-N15 -180°; hydrogen bond N3-H···N15 2.18 Å | 0.00 |
| 2 | O1-C2-N3-C4 0°; C2-N3-C4-C5 0°; O1-C2-C14-N15 0° | 3.15 |
| 3 | O1-C2-N3-C4 7°; C2-N3-C4-C5 118°; O1-C2-C14-N15 -174° | 9.20 |
| 4 | O1-C2-N3-C4 9°; C2-N3-C4-C5 117°; O1-C2-C14-N15 11° | 11.63 |
| 5 | O1-C2-N3-C4 -168°; C2-N3-C4-C5 52°; O1-C2-C14-N15 -122° | 21.89 |

O=C(Nc1cccc2ccccc12)c1nnc[nH]1:

| conformer | shape | ΔE (kJ/mol) |
| --- | --- | --- |
| 1 | O1-C2-N3-C4 0°; C2-N3-C4-C5 -1°; O1-C2-C14-N15 -180°; hydrogen bond N3-H···N15 2.25 Å | 0.00 |
| 2 | O1-C2-N3-C4 -9°; C2-N3-C4-C5 -116°; O1-C2-C14-N15 178° | 9.32 |

O=C(Nc1cccc2ccccc12)c1nnnc2cccnc12:

| conformer | shape | ΔE (kJ/mol) |
| --- | --- | --- |
| 1 | O1-C2-N3-C4 0°; C2-N3-C4-C5 -8°; O1-C2-C14-N15 -154°; hydrogen bond N3-H···N15 2.11 Å | 0.00 |
| 2 | O1-C2-N3-C4 0°; C2-N3-C4-C5 0°; O1-C2-C14-N15 0°; hydrogen bond N3-H···N22 1.88 Å | 0.92 |
| 3 | O1-C2-N3-C4 -177°; C2-N3-C4-C5 -64°; O1-C2-C14-N15 -76° | 5.12 |
| 4 | O1-C2-N3-C4 10°; C2-N3-C4-C5 118°; O1-C2-C14-N15 -143° | 6.97 |

O=C(Nc1cccc2ccncc12)c1ncnc2ncnnc12:

| conformer | shape | ΔE (kJ/mol) |
| --- | --- | --- |
| 1 | O1-C2-N3-C4 0°; C2-N3-C4-C5 0°; O1-C2-C14-N15 0°; hydrogen bond N3-H···N22 1.88 Å | 0.00 |
| 2 | O1-C2-N3-C4 -2°; C2-N3-C4-C5 19°; O1-C2-C14-N15 155°; hydrogen bond N3-H···N15 2.14 Å | 3.77 |
| 3 | O1-C2-N3-C4 180°; C2-N3-C4-C5 -59°; O1-C2-C14-N15 -70° | 10.46 |
| 4 | O1-C2-N3-C4 7°; C2-N3-C4-C5 119°; O1-C2-C14-N15 16°; hydrogen bond N3-H···N22 1.94 Å | 11.30 |

O=C(Nc1cccc2cnccc12)N[C@H]1CO1:

| conformer | shape | ΔE (kJ/mol) |
| --- | --- | --- |
| 1 | O1-C2-N3-C4 2°; C2-N3-C4-C5 4°; O1-C2-N14-C15 -149°; C2-N14-C15-C16 -146°; hydrogen bond N3-H···O17 2.09 Å | 0.00 |
| 2 | O1-C2-N3-C4 168°; C2-N3-C4-C5 -103°; O1-C2-N14-C15 -13°; C2-N14-C15-C16 -174° | 4.34 |
| 3 | O1-C2-N3-C4 -175°; C2-N3-C4-C5 -69°; O1-C2-N14-C15 -14°; C2-N14-C15-C16 -179° | 4.74 |
| 4 | O1-C2-N3-C4 179°; C2-N3-C4-C5 57°; O1-C2-N14-C15 -13°; C2-N14-C15-C16 -171° | 5.08 |
| 5 | O1-C2-N3-C4 -3°; C2-N3-C4-C5 8°; O1-C2-N14-C15 4°; C2-N14-C15-C16 115° | 12.20 |